**Conformers, computed (isolated molecules, atoms numbered as in the SMILES, hydrogens last, from a machine-learned potential, ±0.4 kJ/mol)**

O=C(O)C(=O)C(=O)Cl:

| conformer | shape | energy above the lowest (kJ/mol) |
| --- | --- | --- |
| 1 | O1-C2-O3-H9 -180°; O1-C2-C4-O5 179°; C2-C4-C6-O7 95°; hydrogen bond O3-H···O5 2.13 Å | 0.00 |
| 2 | O1-C2-O3-H9 0°; O1-C2-C4-O5 -125°; C2-C4-C6-O7 29° | 2.60 |
| 3 | O1-C2-O3-H9 0°; O1-C2-C4-O5 171°; C2-C4-C6-O7 -81° | 3.49 |
| 4 | O1-C2-O3-H9 0°; O1-C2-C4-O5 -11°; C2-C4-C6-O7 104° | 7.93 |
| 5 | O1-C2-O3-H9 0°; O1-C2-C4-O5 180°; C2-C4-C6-O7 -1° | 13.82 |

O=C(O)C(=O)C(=O)O:

| conformer | shape | energy above the lowest (kJ/mol) |
| --- | --- | --- |
| 1 | O1-C2-O3-H9 180°; O1-C2-C4-O5 0°; C2-C4-C6-O7 1°; C4-C6-O8-H10 0°; hydrogen bond O3-H···O7 1.77 Å; hydrogen bond O8-H···O5 2.04 Å | 0.00 |
| 2 | O1-C2-O3-H9 -2°; O1-C2-C4-O5 -84°; C2-C4-C6-O7 3°; C4-C6-O8-H10 1°; hydrogen bond O8-H···O5 2.11 Å | 3.34 |
| 3 | O1-C2-O3-H9 -1°; O1-C2-C4-O5 -138°; C2-C4-C6-O7 43°; C4-C6-O8-H10 -177° | 7.27 |
| 4 | O1-C2-O3-H9 0°; O1-C2-C4-O5 -179°; C2-C4-C6-O7 180°; C4-C6-O8-H10 0°; hydrogen bond O8-H···O1 1.77 Å | 10.38 |